Enthalpies of isomers (computed, isolated molecules, 298.15 K, machine-learned potential, ±0.016 eV)

C5H14N2O2S2

isomer,enthalpy above the lowest of these (eV)
CSCS(=O)(=O)NCN(C)C,0.000
CSCNS(=O)(=O)CN(C)C,0.141

C8H14N2O4S

isomer,enthalpy above the lowest of these (eV)
NS(=O)(=O)[C@@H]1[C@@H]2COC[C@@]23NC[C@@]13CO,0.000
NS(=O)(=O)[C@@H]1[C@@H]2COC[C@]23NC[C@]13CO,1.068
NS(=O)(=O)[C@@H]1[C@H]2COC[C@]23NC[C@@]13CO,2.261